Bond lengths and angles (calculated, isolated molecules, atoms numbered as in the SMILES, hydrogens last)

CC(C)(c1n[nH]c(/C=N\O)n1)n1cnnn1:

bond: length (Å)
C1-C2: 1.526
C2-C3: 1.523
C2-C4: 1.503
C4:N5: 1.326
N5:N6: 1.341
N6:C7: 1.347
C7-C8: 1.453
C8=N9: 1.279
N9-O10: 1.398
C7:N11: 1.326
C2-N12: 1.476
N12:C13: 1.340
C13:N14: 1.314
N14:N15: 1.356
N15:N16: 1.291
N11:C4: 1.358
N16:N12: 1.345
C1-H17: 1.089
C1-H18: 1.087
C1-H19: 1.087
C3-H20: 1.087
C3-H21: 1.087
C3-H22: 1.087
N6-H23: 1.005
C8-H24: 1.080
O10-H25: 0.960
C13-H26: 1.073

angle: value (degrees)
C1-C2-C3: 111.3
C1-C2-C4: 109.8
C1-C2-N12: 108.3
C3-C2-C4: 111.2
C3-C2-N12: 108.3
C4-C2-N12: 107.8
C2-C4-N5: 122.5
C2-C4-N11: 122.9
N5-C4-N11: 114.5
C4-N5-N6: 102.5
N5-N6-C7: 110.5
N6-C7-C8: 127.2
N6-C7-N11: 109.4
C8-C7-N11: 123.4

CC(C)(c1ncc2n[nH]nc2c1Oc1nonc1F)[N+](=O)[O-]:

bond: length (Å)
C1-C2: 1.519
C2-C3: 1.522
C2-C4: 1.519
C4:N5: 1.367
N5:C6: 1.310
C6:C7: 1.410
C7:N8: 1.351
N8:N9: 1.314
N9:N10: 1.322
N10:C11: 1.346
C11:C12: 1.407
C12-O13: 1.383
O13-C14: 1.342
C14:N15: 1.295
N15:O16: 1.379
O16:N17: 1.371
N17:C18: 1.290
C18-F19: 1.306
C2-N20: 1.530
N20=O21: 1.221
N20-O22: 1.218
C12:C4: 1.373
C18:C14: 1.419
C11:C7: 1.407
C1-H23: 1.089
C1-H24: 1.087
C1-H25: 1.086
C3-H26: 1.085
C3-H27: 1.086
C3-H28: 1.089
C6-H29: 1.082
N9-H30: 1.007

angle: value (degrees)
C1-C2-C3: 111.6
C1-C2-C4: 110.4
C1-C2-N20: 109.4
C3-C2-C4: 112.4
C3-C2-N20: 104.6
C4-C2-N20: 108.2
C2-C4-N5: 115.6
C2-C4-C12: 121.4
N5-C4-C12: 122.9
C4-N5-C6: 120.7
N5-C6-C7: 120.2
C6-C7-N8: 131.6
C6-C7-C11: 119.9
N8-C7-C11: 108.5

CC(C)(c1nn[nH]c1[C@](O)(F)Br)[C@H](CN)S(=O)(=O)[C@@H]1CCNC1:

bond: length (Å)
C1-C2: 1.538
C2-C3: 1.529
C2-C4: 1.515
C4:N5: 1.364
N5:N6: 1.304
N6:N7: 1.324
N7:C8: 1.355
C8-C9: 1.487
C9-O10: 1.364
C9-F11: 1.350
C9-Br12: 1.982
C2-C13: 1.557
C13-C14: 1.532
C14-N15: 1.456
C13-S16: 1.802
S16=O17: 1.439
S16=O18: 1.442
S16-C19: 1.784
C19-C20: 1.548
C20-C21: 1.524
C21-N22: 1.462
N22-C23: 1.463
C8:C4: 1.382
C23-C19: 1.538
C1-H24: 1.089
C1-H25: 1.090
C1-H26: 1.090
C3-H27: 1.088
C3-H28: 1.087
C3-H29: 1.086
N7-H30: 1.006
O10-H31: 0.963
C13-H32: 1.093
C14-H33: 1.098
C14-H34: 1.090
N15-H35: 1.011
N15-H36: 1.013
C19-H37: 1.087
C20-H38: 1.088
C20-H39: 1.087
C21-H40: 1.096
C21-H41: 1.088
N22-H42: 1.011
C23-H43: 1.096
C23-H44: 1.089

angle: value (degrees)
C1-C2-C3: 108.5
C1-C2-C4: 106.5
C1-C2-C13: 108.2
C3-C2-C4: 112.8
C3-C2-C13: 113.1
C4-C2-C13: 107.4
C2-C4-N5: 118.7
C2-C4-C8: 134.3
N5-C4-C8: 106.8
C4-N5-N6: 110.4
N5-N6-N7: 106.7
N6-N7-C8: 111.9
N7-C8-C9: 117.9
N7-C8-C4: 104.2

CC(C)(c1nn[nH]c1NCNc1cnnnc1C(F)F)[C@H](O)NO:

bond: length (Å)
C1-C2: 1.527
C2-C3: 1.534
C2-C4: 1.505
C4:N5: 1.365
N5:N6: 1.303
N6:N7: 1.338
N7:C8: 1.355
C8-N9: 1.398
N9-C10: 1.447
C10-N11: 1.446
N11-C12: 1.355
C12:C13: 1.398
C13:N14: 1.329
N14:N15: 1.321
N15:N16: 1.323
N16:C17: 1.325
C17-C18: 1.496
C18-F19: 1.363
C18-F20: 1.370
C2-C21: 1.544
C21-O22: 1.420
C21-N23: 1.451
N23-O24: 1.438
C8:C4: 1.380
C17:C12: 1.401
C1-H25: 1.091
C1-H26: 1.084
C1-H27: 1.089
C3-H28: 1.091
C3-H29: 1.090
C3-H30: 1.088
N7-H31: 1.008
N9-H32: 1.010
C10-H33: 1.092
C10-H34: 1.094
N11-H35: 1.006
C13-H36: 1.081
C18-H37: 1.085
C21-H38: 1.093
O22-H39: 0.967
N23-H40: 1.013
O24-H41: 0.964

angle: value (degrees)
C1-C2-C3: 108.2
C1-C2-C4: 110.4
C1-C2-C21: 109.6
C3-C2-C4: 110.5
C3-C2-C21: 107.8
C4-C2-C21: 110.4
C2-C4-N5: 122.2
C2-C4-C8: 130.2
N5-C4-C8: 107.5
C4-N5-N6: 109.9
N5-N6-N7: 106.9
N6-N7-C8: 111.5
N7-C8-N9: 122.2
N7-C8-C4: 104.1

CC(C)(c1nnc(F)s1)[C@H](OC(F)(F)F)S(=O)(=O)CC#N:

bond: length (Å)
C1-C2: 1.528
C2-C3: 1.537
C2-C4: 1.506
C4:N5: 1.299
N5:N6: 1.374
N6:C7: 1.283
C7-F8: 1.309
C7:S9: 1.724
C2-C10: 1.538
C10-O11: 1.413
O11-C12: 1.350
C12-F13: 1.335
C12-F14: 1.312
C12-F15: 1.336
C10-S16: 1.857
S16=O17: 1.425
S16=O18: 1.431
S16-C19: 1.801
C19-C20: 1.454
C20#N21: 1.155
S9:C4: 1.728
C1-H22: 1.088
C1-H23: 1.087
C1-H24: 1.091
C3-H25: 1.089
C3-H26: 1.089
C3-H27: 1.088
C10-H28: 1.090
C19-H29: 1.089
C19-H30: 1.091

angle: value (degrees)
C1-C2-C3: 109.5
C1-C2-C4: 112.5
C1-C2-C10: 112.1
C3-C2-C4: 107.8
C3-C2-C10: 107.8
C4-C2-C10: 106.9
C2-C4-N5: 122.0
C2-C4-S9: 123.9
N5-C4-S9: 114.1
C4-N5-N6: 113.5
N5-N6-C7: 110.3
N6-C7-F8: 122.6
N6-C7-S9: 116.9
F8-C7-S9: 120.5

CC(C)(c1nnno1)[C@H](COc1cccnc1)C(F)F:

bond: length (Å)
C1-C2: 1.537
C2-C3: 1.531
C2-C4: 1.502
C4:N5: 1.297
N5:N6: 1.379
N6:N7: 1.245
N7:O8: 1.429
C2-C9: 1.556
C9-C10: 1.519
C10-O11: 1.419
O11-C12: 1.363
C12:C13: 1.387
C13:C14: 1.393
C14:C15: 1.384
C15:N16: 1.340
N16:C17: 1.326
C9-C18: 1.516
C18-F19: 1.360
C18-F20: 1.360
O8:C4: 1.326
C17:C12: 1.398
C1-H21: 1.089
C1-H22: 1.089
C1-H23: 1.090
C3-H24: 1.086
C3-H25: 1.088
C3-H26: 1.088
C9-H27: 1.093
C10-H28: 1.092
C10-H29: 1.092
C13-H30: 1.079
C14-H31: 1.080
C15-H32: 1.081
C17-H33: 1.083
C18-H34: 1.087

angle: value (degrees)
C1-C2-C3: 109.3
C1-C2-C4: 106.3
C1-C2-C9: 110.2
C3-C2-C4: 108.3
C3-C2-C9: 113.8
C4-C2-C9: 108.7
C2-C4-N5: 127.5
C2-C4-O8: 119.6
N5-C4-O8: 112.8
C4-N5-N6: 104.1
N5-N6-N7: 112.4
N6-N7-O8: 106.8
N7-O8-C4: 103.9
C2-C9-C10: 115.2